Computed conformers of N#C[C@H](CO)[C@@]1(OC(F)(F)F)OC[C@H](C(=O)NC2CC2)O1 (gas phase, atoms numbered as in the SMILES, hydrogens last, ±0.1 kcal/mol)

conformer	shape	relative energy (kcal/mol)
1	C2-C3-C4-O5 60°; C3-C4-O5-H25 -71°; C2-C3-C6-O7 177°; C3-C6-O7-C8 91°; C6-O7-C8-F9 -167°	0.00
2	C2-C3-C4-O5 -67°; C3-C4-O5-H25 62°; C2-C3-C6-O7 -74°; C3-C6-O7-C8 159°; C6-O7-C8-F9 163°	1.51
3	C2-C3-C4-O5 68°; C3-C4-O5-H25 -150°; C2-C3-C6-O7 -60°; C3-C6-O7-C8 165°; C6-O7-C8-F9 172°	4.02
4	C2-C3-C4-O5 68°; C3-C4-O5-H25 -152°; C2-C3-C6-O7 76°; C3-C6-O7-C8 -63°; C6-O7-C8-F9 -160°	4.05
5	C2-C3-C4-O5 -55°; C3-C4-O5-H25 66°; C2-C3-C6-O7 177°; C3-C6-O7-C8 -154°; C6-O7-C8-F9 77°	4.49